Conformers (computed, isolated molecules, atoms numbered as in the SMILES, hydrogens last, ±0.4 kJ/mol):

**NCn1nnc([N+](=O)[O-])n1**

conformer,shape,ΔE (kJ/mol)
1,H11-N1-C2-N3 62°; N1-C2-N3-N4 -103°; N5-C6-N7-O8 -4°,0.00
2,H11-N1-C2-N3 -121°; N1-C2-N3-N4 97°; N5-C6-N7-O8 -2°,11.47
3,H11-N1-C2-N3 114°; N1-C2-N3-N4 -95°; N5-C6-N7-O8 -173°,11.54

14
NCn1nnc([N+](=O)[O-])n1 conformer 1, 0.00 kJ/mol
N 0.3282 2.4981 0.5831
C 0.7739 1.2804 1.1663
N 0.1491 0.0636 0.6084
N -0.8130 -0.5990 1.2329
N -1.1843 -1.5621 0.4250
C -0.4138 -1.4094 -0.6587
N -0.4940 -2.2778 -1.8188
O -1.2577 -3.2222 -1.7395
O 0.2105 -1.9832 -2.7694
N 0.4364 -0.4006 -0.5908
H -0.6599 2.6509 0.7190
H 0.5450 2.5512 -0.4011
H 1.8427 1.1620 1.0184
H 0.5371 1.2483 2.2251

14
NCn1nnc([N+](=O)[O-])n1 conformer 2, 11.47 kJ/mol
N 1.5687 -1.4593 -1.2157
C 0.9628 -0.1989 -1.5013
N 0.2907 0.3439 -0.3133
N 0.8622 1.2349 0.4819
N 0.0304 1.4301 1.4751
C -1.0050 0.6236 1.2113
N -2.1727 0.5281 2.0663
O -2.1572 1.1948 3.0847
O -3.0660 -0.2116 1.6901
N -0.8864 -0.0780 0.0989
H 2.5616 -1.4727 -1.3688
H 1.1250 -2.2364 -1.6731
H 1.6925 0.5589 -1.7699
H 0.1934 -0.2574 -2.2662

14
NCn1nnc([N+](=O)[O-])n1 conformer 3, 11.54 kJ/mol
N 1.3669 -1.3548 -1.5345
C 1.1162 -1.3994 -0.1301
N 0.4017 -0.1954 0.3155
N 1.0312 0.8569 0.8148
N 0.1184 1.7762 1.0082
C -1.0236 1.2078 0.6013
N -2.3056 1.8855 0.6463
O -3.2878 1.2150 0.3779
O -2.2866 3.0651 0.9472
N -0.8949 -0.0291 0.1577
H 2.3417 -1.2941 -1.7710
H 0.9166 -2.0900 -2.0505
H 2.0249 -1.4102 0.4647
H 0.4811 -2.2334 0.1525

**ONc1cn[nH]c1**

conformer,shape,ΔE (kJ/mol)
1,H8-O1-N2-C3 123°; O1-N2-C3-C4 170°,0.00
2,H8-O1-N2-C3 123°; O1-N2-C3-C4 -88°,2.28

12
ONc1cn[nH]c1 conformer 1, 0.00 kJ/mol
O 0.7823 2.0619 -0.8701
N -0.4670 1.5258 -0.4270
C -0.2623 0.2019 0.0239
C -1.1910 -0.5940 0.7249
N -0.7098 -1.8150 0.9435
N 0.5043 -1.8017 0.3845
C 0.8268 -0.6102 -0.1820
H 0.5904 2.3129 -1.7761
H -0.7291 2.1123 0.3558
H -2.1773 -0.3349 1.0689
H 1.0653 -2.6307 0.4191
H 1.7674 -0.4282 -0.6654

12
ONc1cn[nH]c1 conformer 2, 2.28 kJ/mol
O 0.6946 -0.6842 2.2122
N -0.5058 -0.2073 1.5540
C -0.2045 0.0661 0.2008
C 0.2874 1.2840 -0.3110
N 0.4437 1.2321 -1.6268
N 0.0470 -0.0089 -1.9617
C -0.3409 -0.7502 -0.9020
H 0.7891 -0.0621 2.9368
H -1.1258 -1.0064 1.5982
H 0.5297 2.1826 0.2290
H 0.0632 -0.2790 -2.9265
H -0.6777 -1.7666 -1.0030

**CP(C)CNc1nc([N+](=O)[O-])ns1**

conformer,shape,ΔE (kJ/mol)
1,C1-P2-C4-N5 52°; P2-C4-N5-C6 94°; C4-N5-C6-N7 6°; N7-C8-N9-O10 157°,0.00
2,C1-P2-C4-N5 -176°; P2-C4-N5-C6 98°; C4-N5-C6-N7 11°; N7-C8-N9-O10 -15°,0.40
3,C1-P2-C4-N5 82°; P2-C4-N5-C6 -165°; C4-N5-C6-N7 8°; N7-C8-N9-O10 -172°,2.82
4,C1-P2-C4-N5 -53°; P2-C4-N5-C6 168°; C4-N5-C6-N7 171°; N7-C8-N9-O10 -5°,3.79
5,C1-P2-C4-N5 175°; P2-C4-N5-C6 77°; C4-N5-C6-N7 -175°; N7-C8-N9-O10 -2°,4.05

**O=[N+]([O-])[C@@H]1CCCC[C@H]1[N+](=O)[O-]**

conformer,shape,ΔE (kJ/mol)
1,O1-N2-C4-C5 102°; C8-C9-N10-O11 101°; N2 on C4 equatorial; N10 on C9 equatorial,0.00
2,O1-N2-C4-C5 -33°; C8-C9-N10-O11 151°; N2 on C4 axial; N10 on C9 axial,8.16
3,O1-N2-C4-C5 139°; C8-C9-N10-O11 -85°,25.55